Computed conformers (gas phase, atoms numbered as in the SMILES, hydrogens last, machine-learned potential, ±0.4 kJ/mol):

**CP(C)[C@]1([N+](=O)[O-])CNc2snnc2C1**

conformer: shape | ΔE (kJ/mol)
1: C1-P2-C4-N5 40°; P2-C4-N5-O6 -87° | 0.0
2: C1-P2-C4-N5 66°; P2-C4-N5-O6 -83° | 1.9
3: C1-P2-C4-N5 -147°; P2-C4-N5-O6 -70° | 10.5
4: C1-P2-C4-N5 -176°; P2-C4-N5-O6 104° | 15.5
5: C1-P2-C4-N5 66°; P2-C4-N5-O6 96° | 16.8

**CP(C)[C@@]1([Si](C)(C)C)CC[C@H](OCCN)CC1**

1: C1-P2-C4-Si5 -168°; P2-C4-Si5-C6 -44°; C10-C11-O12-C13 160°; C11-O12-C13-C14 174°; O12-C13-C14-N15 -65°; P2 on C4 equatorial; Si5 on C4 axial; O12 on C11 equatorial | 0.0
2: C1-P2-C4-Si5 -92°; P2-C4-Si5-C6 -77°; C10-C11-O12-C13 83°; C11-O12-C13-C14 85°; O12-C13-C14-N15 61°; P2 on C4 equatorial; Si5 on C4 axial; O12 on C11 equatorial | 5.2
3: C1-P2-C4-Si5 65°; P2-C4-Si5-C6 -158°; C10-C11-O12-C13 162°; C11-O12-C13-C14 178°; O12-C13-C14-N15 -65°; P2 on C4 equatorial; Si5 on C4 axial; O12 on C11 equatorial | 9.3
4: C1-P2-C4-Si5 -168°; P2-C4-Si5-C6 -162°; C10-C11-O12-C13 64°; C11-O12-C13-C14 65°; O12-C13-C14-N15 171°; P2 on C4 equatorial; Si5 on C4 axial; O12 on C11 equatorial | 11.9
5: C1-P2-C4-Si5 -36°; P2-C4-Si5-C6 -167°; C10-C11-O12-C13 80°; C11-O12-C13-C14 -178°; O12-C13-C14-N15 62° | 14.8

**CP(C)[C@]12[C@H](N)[C@H]3COC[C@]31C[C@@]2(C)CN**

1: C1-P2-C4-C5 148°; C4-C5-N6-H24 -42°; C12-C13-C15-N16 -46°; C13-C15-N16-H38 -61° | 0.0
2: C1-P2-C4-C5 26°; C4-C5-N6-H24 -71°; C12-C13-C15-N16 -52°; C13-C15-N16-H38 75° | 0.8
3: C1-P2-C4-C5 -80°; C4-C5-N6-H24 -29°; C12-C13-C15-N16 -51°; C13-C15-N16-H38 59° | 1.3
4: C1-P2-C4-C5 -77°; C4-C5-N6-H24 79°; C12-C13-C15-N16 -46°; C13-C15-N16-H38 -60° | 2.5
5: C1-P2-C4-C5 -106°; C4-C5-N6-H24 -70°; C12-C13-C15-N16 168°; C13-C15-N16-H38 -56° | 5.5